Relaxed molecules, computed positions (Å). Atoms in no particular order

Positions:
H1 0.833 -1.822 -0.329
C2 -5.028 0.507 2.731
H3 -1.731 2.587 3.250
C4 -1.453 -0.285 0.703
H5 1.930 0.633 -2.921
C6 0.933 0.236 0.235
C7 2.595 -1.924 -2.631
C8 -0.330 0.500 0.945
C9 -0.452 1.542 1.880
O10 -3.888 1.304 2.972
H11 -5.334 0.559 1.684
H12 -4.846 -0.535 3.002
H13 4.521 -0.998 -3.101
H14 -3.508 -0.685 1.139
C15 2.409 -0.923 -1.471
H16 0.291 -0.699 -1.569
C17 3.467 -0.868 -3.345
O18 2.928 1.631 0.738
H19 -5.816 0.911 3.357
C20 -2.760 0.984 2.279
H21 0.399 2.178 2.094
C22 2.816 0.207 -2.448
H23 3.442 1.013 -2.074
H24 3.036 -2.892 -2.406
H25 1.652 -2.075 -3.159
H26 -1.403 -1.097 -0.008
C27 1.055 -0.859 -0.800
C28 -2.663 -0.051 1.361
H29 3.196 -1.073 -0.726
H30 3.362 -0.766 -4.421
C31 1.994 0.975 0.501
C32 -1.641 1.782 2.535

Bonds of each atom but hydrogen, with their lengths:
C2: O10 1.412, H11 1.092, H12 1.092, H19 1.084
C4: C8 1.391, H26 1.080, C28 1.397
C6: C8 1.473, C27 1.512, C31 1.320
C7: C15 1.543, C17 1.544, H24 1.087, H25 1.091
C8: C4 1.391, C6 1.473, C9 1.405
C9: C8 1.405, H21 1.084, C32 1.379
O10: C2 1.412, C20 1.362
C15: C7 1.543, C22 1.548, C27 1.512, H29 1.094
C17: C7 1.544, H13 1.090, C22 1.544, H30 1.086
O18: C31 1.166
C20: O10 1.362, C28 1.387, C32 1.398
C22: H5 1.091, C15 1.548, C17 1.544, H23 1.087
C27: H1 1.095, C6 1.512, C15 1.512, H16 1.096
C28: C4 1.397, H14 1.079, C20 1.387
C31: C6 1.320, O18 1.166
C32: H3 1.080, C9 1.379, C20 1.398

Double bonds: C6=C31, O18=C31
Aromatic bonds: C4:C8, C4:C28, C8:C9, C9:C32, C20:C28, C20:C32

SMILES: COc1ccc(C(=C=O)CC2CCC2)cc1

Atoms in the order of the SMILES: C2, O10, C20, C28, C4, C8, C6, C31, O18, C27, C15, C22, C17, C7, C9, C32


Positions:
O1 -3.948 -0.255 -0.344
C2 2.010 0.150 -0.093
C3 1.108 -1.216 -1.827
H4 0.345 2.494 3.368
O5 -2.605 -0.388 -0.832
C6 2.212 -0.629 -1.215
O7 -2.090 0.079 1.295
H8 2.833 0.633 0.413
C9 0.517 1.147 1.552
C10 -0.324 -0.314 -0.294
C11 0.713 0.324 0.403
H12 3.203 -0.782 -1.616
C13 0.446 1.870 2.516
C14 -1.737 -0.184 0.171
H15 1.226 -1.833 -2.708
N16 -0.135 -1.061 -1.383
H17 -3.774 -0.038 0.596

Bonds of each atom but hydrogen, with their lengths:
O1: O5 1.435, H17 0.980
C2: C6 1.381, H8 1.080, C11 1.399
C3: C6 1.392, H15 1.082, N16 1.329
O5: O1 1.435, C14 1.342
C6: C2 1.381, C3 1.392, H12 1.080
O7: C14 1.207
C9: C11 1.427, C13 1.207
C10: C11 1.403, C14 1.493, N16 1.334
C11: C2 1.399, C9 1.427, C10 1.403
C13: H4 1.061, C9 1.207
C14: O5 1.342, O7 1.207, C10 1.493
N16: C3 1.329, C10 1.334

Double bond: O7=C14
Triple bond: C9#C13
Aromatic bonds: C2:C6, C2:C11, C3:C6, C3:N16, C10:C11, C10:N16

SMILES: C#Cc1cccnc1C(=O)OO

Atoms in the order of the SMILES: C13, C9, C11, C2, C6, C3, N16, C10, C14, O7, O5, O1


Positions:
C1 -0.012 -1.075 -4.043
C2 0.316 0.790 2.476
H3 -1.212 2.605 1.080
O4 0.514 -0.112 0.330
C5 -0.023 -0.355 1.580
H6 0.411 0.408 3.490
H7 -2.303 1.512 2.933
Si8 -1.042 2.100 2.454
H9 -0.278 -2.524 -2.547
C10 0.710 -0.837 -1.718
C11 0.459 -1.784 -2.853
O12 -0.674 -1.314 1.859
H13 -0.631 3.204 3.341
H14 1.253 1.254 2.170
N15 -0.371 -0.497 -4.978
H16 1.382 -2.306 -3.112
H17 1.356 0.024 -1.857
N18 0.148 -1.094 -0.607

Bonds of each atom but hydrogen, with their lengths:
C1: C11 1.463, N15 1.156
C2: C5 1.493, H6 1.088, Si8 1.887, H14 1.089
O4: C5 1.382, N18 1.406
C5: C2 1.493, O4 1.382, O12 1.192
Si8: C2 1.887, H3 1.474, H7 1.471, H13 1.475
C10: C11 1.499, H17 1.085, N18 1.271
C11: C1 1.463, H9 1.088, C10 1.499, H16 1.092
O12: C5 1.192
N15: C1 1.156
N18: O4 1.406, C10 1.271

Double bonds: C5=O12, C10=N18
Triple bond: C1#N15

SMILES: N#CC/C=N/OC(=O)C[SiH3]

Atoms in the order of the SMILES: N15, C1, C11, C10, N18, O4, C5, O12, C2, Si8